# Proton affinities, computed (gas phase, 298.15 K, ±3 kJ/mol)

## COC(=O)Oc1nnc(N(C)C)cc1P(C)C

| ion formed | atom | proton affinity (kJ/mol) |
| --- | --- | --- |
| COC(=O)Oc1[nH+]nc(N(C)C)cc1P(C)C | N | 990 |
| COC(=O)Oc1n[nH+]c(N(C)C)cc1P(C)C | N | 989 |
| COC(=O)Oc1nnc(N(C)C)cc1[PH+](C)C | P | 946 |
| COC(=O)Oc1nnc([NH+](C)C)cc1P(C)C | N | 921 |

## COC(=O)c1c(Br)cc2ncc(S(C)(=O)=O)c(O)c2c1OC

| ion formed | atom | proton affinity (kJ/mol) |
| --- | --- | --- |
| COC(=O)c1c(Br)cc2[nH+]cc(S(C)(=O)=O)c(O)c2c1OC | N | 935 |
| COC(=[OH+])c1c(Br)cc2ncc(S(C)(=O)=O)c(O)c2c1OC | O | 877 |
| COC(=O)c1c(Br)cc2ncc(S(C)(=O)=[OH+])c(O)c2c1OC | O | 842 |

## COC(=O)c1c(CN)cccc1CCc1ccccc1

| ion formed | atom | proton affinity (kJ/mol) |
| --- | --- | --- |
| COC(=O)c1c(C[NH3+])cccc1CCc1ccccc1 | N | 997 |

## COC(=O)c1c(N)c(CCO)c(C)c(SC)c1NC(C)=O

| ion formed | atom | proton affinity (kJ/mol) |
| --- | --- | --- |
| COC(=O)c1c([NH3+])c(CCO)c(C)c(SC)c1NC(C)=O | N | 974 |
| COC(=O)c1c(N)c(CCO)c(C)c(SC)c1NC(C)=[OH+] | O | 938 |
| COC(=O)c1c(N)c(CCO)c(C)c([SH+]C)c1NC(C)=O | S | 897 |

## COC(=O)c1c(NN)ncc(NOC(F)[N+](=O)[O-])c1N

| ion formed | atom | proton affinity (kJ/mol) |
| --- | --- | --- |
| COC(=O)c1c(NN)[nH+]cc(NOC(F)[N+](=O)[O-])c1N | N | 1013 |
| COC(=O)c1c(N[NH3+])ncc(NOC(F)[N+](=O)[O-])c1N | N | 922 |
| COC(=O)c1c(NN)ncc(NOC(F)[N+](=O)[O-])c1[NH3+] | N | 916 |
| COC(=O)c1c([NH2+]N)ncc(NOC(F)[N+](=O)[O-])c1N | N | 913 |

## COC(=O)c1c(OC)csc1Cl

| ion formed | atom | proton affinity (kJ/mol) |
| --- | --- | --- |
| COC(=[OH+])c1c(OC)csc1Cl | O | 904 |
| COc1csc(Cl)c1C(=O)[OH+]C | O | 823 |

## COC(=O)c1c[nH]nn1

| ion formed | atom | proton affinity (kJ/mol) |
| --- | --- | --- |
| COC(=O)c1c[nH]n[nH+]1 | N | 894 |
| COC(=[OH+])c1c[nH]nn1 | O | 856 |
| COC(=O)c1c[nH][nH+]n1 | N | 830 |
| C[OH+]C(=O)c1c[nH]nn1 | O | 780 |

## COC(=O)c1cc(C#CC2(NN)CCCNCC2)cnn1

| ion formed | atom | proton affinity (kJ/mol) |
| --- | --- | --- |
| COC(=O)c1cc(C#CC2(NN)CCC[NH2+]CC2)cnn1 | N | 990 |
| COC(=O)c1cc(C#CC2([NH2+]N)CCCNCC2)cnn1 | N | 972 |
| COC(=O)c1cc(C#CC2(NN)CCCNCC2)cn[nH+]1 | N | 959 |
| COC(=O)c1cc(C#CC2(NN)CCCNCC2)c[nH+]n1 | N | 936 |
| COC(=[OH+])c1cc(C#CC2(NN)CCCNCC2)cnn1 | O | 876 |

## COC(=O)c1cc(C(=O)C2(O)CC(C)CN2)cc2nn[nH]c12

| ion formed | atom | proton affinity (kJ/mol) |
| --- | --- | --- |
| COC(=O)c1cc(C(=O)C2(O)CC(C)C[NH2+]2)cc2nn[nH]c12 | N | 945 |
| COC(=O)c1cc(C(=O)C2(O)CC(C)CN2)cc2[nH+]n[nH]c12 | N | 919 |
| COC(=O)c1cc(C(=[OH+])C2(O)CC(C)CN2)cc2nn[nH]c12 | O | 879 |
| COC(=O)c1cc(C(=O)C2(O)CC(C)CN2)cc2n[nH+][nH]c12 | N | 870 |
| COC(=[OH+])c1cc(C(=O)C2(O)CC(C)CN2)cc2nn[nH]c12 | O | 823 |
| C[OH+]C(=O)c1cc(C(=O)C2(O)CC(C)CN2)cc2nn[nH]c12 | O | 734 |

## COC(=O)c1cc(C(=O)Nc2ccccn2)n[nH]1

| ion formed | atom | proton affinity (kJ/mol) |
| --- | --- | --- |
| COC(=O)c1cc(C(=O)Nc2cccc[nH+]2)n[nH]1 | N | 979 |
| COC(=O)c1cc(C(=[OH+])Nc2ccccn2)n[nH]1 | O | 948 |
| COC(=O)c1cc(C(=O)Nc2ccccn2)[nH+][nH]1 | N | 881 |
| COC(=[OH+])c1cc(C(=O)Nc2ccccn2)n[nH]1 | O | 809 |
| C[OH+]C(=O)c1cc(C(=O)Nc2ccccn2)n[nH]1 | O | 719 |